Calculated electron affinities of radicals (isolated molecules, 298.15 K, ±0.5 kcal/mol)

| radical | anion | electron affinity (kcal/mol) |
| --- | --- | --- |
| CCC[C](Br)S(C)=O | CCC[C-](Br)S(C)=O | 45.9 |
| [CH2]S(=O)C(Br)CCC | [CH2-]S(=O)C(Br)CCC | 46.7 |
| O=Cc1cccc(C(=O)[CH]O)c1 | O=Cc1cccc(C(=O)[CH-]O)c1 | 47.7 |
| [O]CC(=O)c1cccc(C=O)c1 | O=Cc1cccc(C(=O)C[O-])c1 | 64.4 |
| [CH2]C(=O)OC1CCN(N(C)C)C(=O)C1 | [CH2-]C(=O)OC1CCN(N(C)C)C(=O)C1 | 48.7 |
| [CH2]C(=O)Nc1c(CN)cccc1C(N)=O | [CH2-]C(=O)Nc1c(CN)cccc1C(N)=O | 46.9 |
| CC(=O)[N]c1c(CN)cccc1C(N)=O | CC(=O)[N-]c1c(CN)cccc1C(N)=O | 77.0 |
| CC(=O)Nc1c(CN)cccc1C([NH])=O | CC(=O)Nc1c(CN)cccc1C([NH-])=O | 82.9 |
| CCC(C)CCC[O] | CCC(C)CCC[O-] | 43.7 |
| [C]#Cc1nnc(CC2CCCc3ncncc32)nc1OC | [C-]#Cc1nnc(CC2CCCc3ncncc32)nc1OC | 88.3 |
| CSc1cc([O])nc(S(C)(=O)=O)c1 | CSc1cc([O-])nc(S(C)(=O)=O)c1 | 80.9 |
| [CH2]S(=O)(=O)c1cc(SC)cc(O)n1 | [CH2-]S(=O)(=O)c1cc(SC)cc(O)n1 | 57.3 |
| CCC1C[C]1C(N)=O | CCC1C[C-]1C(N)=O | 36.6 |
| CCC1CC1C([NH])=O | CCC1CC1C([NH-])=O | 64.7 |
| CC(C)(C)C([NH])NC(=O)c1ccccc1 | CC(C)(C)C([NH-])NC(=O)c1ccccc1 | 39.1 |
| CC(C)(C)C(N)[N]C(=O)c1ccccc1 | CC(C)(C)C(N)[N-]C(=O)c1ccccc1 | 71.4 |
| [NH]Cc1cccc(C(=O)CO)c1 | [NH-]Cc1cccc(C(=O)CO)c1 | 32.8 |
| NCc1cccc(C(=O)[CH]O)c1 | NCc1cccc(C(=O)[CH-]O)c1 | 41.8 |
| NCc1cccc(C(=O)C[O])c1 | NCc1cccc(C(=O)C[O-])c1 | 59.2 |